Calculated conformers (gas phase, atoms numbered as in the SMILES, hydrogens last, machine-learned potential, ±0.4 kJ/mol)

FC(F)(F)c1ccc(/C=C/C=C/[SiH3])cc1

| conformer | shape | relative energy (kJ/mol) |
| --- | --- | --- |
| 1 | F1-C2-C5-C6 77°; C7-C8-C9-C10 171°; C9-C10-C11-C12 180° | 0.00 |
| 2 | F1-C2-C5-C6 102°; C7-C8-C9-C10 14°; C9-C10-C11-C12 30° | 13.19 |

FC(F)(F)c1ccc(/C=C/C=C\[SiH3])cc1

| conformer | shape | relative energy (kJ/mol) |
| --- | --- | --- |
| 1 | F1-C2-C5-C6 12°; C7-C8-C9-C10 175°; C9-C10-C11-C12 178° | 0.00 |
| 2 | F1-C2-C5-C6 165°; C7-C8-C9-C10 -173°; C9-C10-C11-C12 -178° | 0.24 |
| 3 | F1-C2-C5-C6 92°; C7-C8-C9-C10 -177°; C9-C10-C11-C12 35° | 12.35 |

FC(F)(F)c1ccc(/C=C\C=C\[SiH3])cc1

| conformer | shape | relative energy (kJ/mol) |
| --- | --- | --- |
| 1 | F1-C2-C5-C6 76°; C7-C8-C9-C10 40°; C9-C10-C11-C12 -175° | 0.00 |
| 2 | F1-C2-C5-C6 -14°; C7-C8-C9-C10 -141°; C9-C10-C11-C12 -177° | 0.05 |
| 3 | F1-C2-C5-C6 23°; C7-C8-C9-C10 138°; C9-C10-C11-C12 -39° | 15.74 |
| 4 | F1-C2-C5-C6 36°; C7-C8-C9-C10 -138°; C9-C10-C11-C12 40° | 15.79 |

FC(F)/C=C\C=C/C(F)F

| conformer | shape | relative energy (kJ/mol) |
| --- | --- | --- |
| 1 | F1-C2-C4-C5 123°; C4-C5-C6-C7 179°; C6-C7-C8-F9 123° | 0.00 |
| 2 | F1-C2-C4-C5 129°; C4-C5-C6-C7 57°; C6-C7-C8-F9 128° | 3.24 |

FC(F)/C=C/C=C/[C@@H]1CO1

| conformer | shape | relative energy (kJ/mol) |
| --- | --- | --- |
| 1 | F1-C2-C4-C5 123°; C4-C5-C6-C7 -180°; C6-C7-C8-C9 -151° | 0.00 |
| 2 | F1-C2-C4-C5 121°; C4-C5-C6-C7 -179°; C6-C7-C8-C9 68° | 1.74 |
| 3 | F1-C2-C4-C5 -6°; C4-C5-C6-C7 -180°; C6-C7-C8-C9 69° | 4.22 |
| 4 | F1-C2-C4-C5 120°; C4-C5-C6-C7 32°; C6-C7-C8-C9 69° | 13.07 |
| 5 | F1-C2-C4-C5 124°; C4-C5-C6-C7 -31°; C6-C7-C8-C9 69° | 13.83 |

FC(F)/C=C\C=C/[C@@H]1CO1

| conformer | shape | relative energy (kJ/mol) |
| --- | --- | --- |
| 1 | F1-C2-C4-C5 127°; C4-C5-C6-C7 177°; C6-C7-C8-C9 -146° | 0.00 |
| 2 | F1-C2-C4-C5 126°; C4-C5-C6-C7 53°; C6-C7-C8-C9 -142° | 3.05 |
| 3 | F1-C2-C4-C5 120°; C4-C5-C6-C7 -179°; C6-C7-C8-C9 81° | 3.59 |
| 4 | F1-C2-C4-C5 126°; C4-C5-C6-C7 178°; C6-C7-C8-C9 84° | 3.68 |
| 5 | F1-C2-C4-C5 118°; C4-C5-C6-C7 -54°; C6-C7-C8-C9 -164° | 5.67 |